**Enthalpies of isomers (calculated, isolated molecules, 298.15 K)**

**C11H7N3O (±0.7 kcal/mol)**

isomer: relative enthalpy (kcal/mol)
C#Cc1c(/C=N/O)ccc2cncnc12: 92.0
CC(=O)c1ncc2cccc(C#N)c2n1: 25.0
Oc1ncnc2c1cnc1ccccc12: 0.0

**C6H8ClNO4 (±0.2 kcal/mol)**

O=C(O)ON[C@@]1(Cl)C[C@H]2CO[C@H]21: 0.5
O=C(O)ON[C@@]1(Cl)C[C@@H]2CO[C@@H]21: 0.0

**C6H11FO (±0.18 kcal/mol)**

CC(C)/C=C(/O)CF: 2.0
CC(C)/C=C(\O)CF: 0.0

**C7H12N2O5S (±0.2 kcal/mol)**

NC[C@@H]1[C@H](OC(=O)C=O)C[C@@H]1S(N)(=O)=O: 1.1
NC[C@@H]1[C@@H](OC(=O)C=O)C[C@@H]1S(N)(=O)=O: 0.5
NC[C@H]1[C@@H](OC(=O)C=O)C[C@@H]1S(N)(=O)=O: 0.3
NC[C@@H]1[C@@H](OC(=O)C=O)C[C@H]1S(N)(=O)=O: 0.0

**C11H14OS (±0.6 kcal/mol)**

Cc1ccc(CSC[C@@H]2CO2)cc1: 1.8
C=CCSCc1ccc(OC)cc1: 0.0

**C9H8N4O2 (±0.2 kcal/mol)**

O/N=C\c1ccc(Oc2cn[nH]n2)cc1: 2.0
O/N=C/c1ccc(Oc2cn[nH]n2)cc1: 0.0

**C6H6N2O3 (±0.2 kcal/mol)**

CC(=O)/C=N\OC(=O)CC#N: 3.7
CC(=O)/C=N/OC(=O)CC#N: 0.0

**C11H13F2P (±0.2 kcal/mol)**

CP(C)/C=C\c1cccc(C(F)F)c1: 2.3
CP(C)/C=C/c1cccc(C(F)F)c1: 0.0